Isomers, computed (gas phase, 298.15 K)

**C13H15BO3 (±1.1 kJ/mol)**

| isomer | relative enthalpy (kJ/mol) |
| --- | --- |
| COc1ccc([C@H]2C=C[C@H](B(O)O)C=C2)cc1 | 2.5 |
| COc1ccc([C@H]2C=C[C@@H](B(O)O)C=C2)cc1 | 0.0 |

**C7H8N6OS (±1 kJ/mol)**

| isomer | relative enthalpy (kJ/mol) |
| --- | --- |
| CS[C@@H](/C=N\O)Nc1cnnnc1C#N | 9.6 |
| CS[C@@H](/C=N/O)Nc1cnnnc1C#N | 0.0 |

**C16H25ClFNO4 (±1.4 kJ/mol)**

| isomer | relative enthalpy (kJ/mol) |
| --- | --- |
| CCO[C@@H]1C[C@@H](Cl)O[C@@]2(F)CCN[C@H]3CCC[C@@]3(C(=O)OC)[C@@H]12 | 16.0 |
| CCO[C@@H]1C[C@@H](Cl)O[C@]2(F)CCN[C@@H]3CCC[C@]3(C(=O)OC)[C@H]12 | 14.9 |
| CCO[C@@H]1C[C@@H](Cl)O[C@@]2(F)CCN[C@@H]3CCC[C@]3(C(=O)OC)[C@@H]12 | 8.1 |
| CCO[C@@H]1C[C@@H](Cl)O[C@]2(F)CCN[C@H]3CCC[C@@]3(C(=O)OC)[C@@H]12 | 0.0 |

**C7H10ClNO3 (±0.9 kJ/mol)**

| isomer | relative enthalpy (kJ/mol) |
| --- | --- |
| CC(=O)C/C=N\OC(=O)CCCl | 0.2 |
| CC(=O)C/C=N/OC(=O)CCCl | 0.0 |

**C7H7F3N2 (±2 kJ/mol)**

| isomer | relative enthalpy (kJ/mol) |
| --- | --- |
| FC(F)(F)c1c[nH]c(C2CC2)n1 | 53.9 |
| CCc1cnc(C(F)(F)F)cn1 | 13.6 |
| NCc1ccc(C(F)(F)F)nc1 | 9.0 |
| NCc1ccnc(C(F)(F)F)c1 | 7.0 |
| NCc1ncccc1C(F)(F)F | 6.8 |
| NCc1cc(C(F)(F)F)ccn1 | 2.8 |
| NCc1ccc(C(F)(F)F)cn1 | 1.9 |
| NCc1cccc(C(F)(F)F)n1 | 0.0 |

**C11H14F3NSi (±1.1 kJ/mol)**

| isomer | relative enthalpy (kJ/mol) |
| --- | --- |
| CN(/C=C\c1ccc(C(F)(F)F)cc1)C[SiH3] | 14.9 |
| CN(/C=C/c1ccc(C(F)(F)F)cc1)C[SiH3] | 0.0 |